Computed bonds broken and formed (isolated molecules, 298.15 K, bond dissociation enthalpies in kcal/mol, from a machine-learned potential, ±0.5 kcal/mol)

CC(CC#N)C(=O)OO + water, O → CC(O)C(=O)OO + acetonitrile, CC#N; broken C-C in CC(CC#N)C(=O)OO 74.5, O-H in water, O 118.6; formed C-O in CC(O)C(=O)OO 87.5, C-H in acetonitrile, CC#N 96.3; ΔH 193.1 - 183.8 = 9.3 kcal/mol

C1=CC(c2ccncc2)C1 + hydrogen sulfide, S → SC1C=CC1 + pyridine, c1ccncc1; broken C-C in C1=CC(c2ccncc2)C1 94.3, S-H in hydrogen sulfide, S 90.9; formed C-S in SC1C=CC1 66.6, C-H in pyridine, c1ccncc1 111.9; ΔH 185.2 - 178.5 = 6.7 kcal/mol